Computed electron affinities of radicals (gas phase, 298.15 K, machine-learned potential, ±2 kJ/mol):

radical: anion; electron affinity (kJ/mol)
[NH]c1cc2cccc(Br)c2[nH]1: [NH-]c1cc2cccc(Br)c2[nH]1; 185.9
NC1=Cc2cccc(Br)c2[N]1: Nc1cc2cccc(Br)c2[n-]1; 237.8
c1noc2c1CC[N]C2: c1noc2c1CC[N-]C2; 130.9